# Electron affinities of radicals (calculated, gas phase, 298.15 K, from a machine-learned potential, ±2 kJ/mol)

radical	anion	electron affinity (kJ/mol)
[CH2]C(=O)c1csc(C=O)n1	[CH2-]C(=O)c1csc(C=O)n1	230.7